Geometry (calculated, isolated molecules, Å, at the energy minimum)

27
C11H13N3
H -2.963 -0.231 2.080
C 1.465 2.577 -1.657
N -4.158 -1.683 0.389
C 1.822 0.943 0.091
C -0.447 -1.326 0.530
C 1.091 2.003 -0.450
H 3.505 -0.351 -0.196
H 2.864 2.542 -3.289
C 2.575 2.097 -2.347
H -2.584 -2.747 -0.636
H 0.123 -1.932 -0.153
H -2.913 -3.211 1.027
H 0.890 3.398 -2.063
C 0.014 -0.252 1.324
H 0.221 2.367 0.081
H 2.105 -0.460 1.674
C 3.308 1.043 -1.819
H 4.170 0.662 -2.348
C 1.393 0.320 1.397
C 2.931 0.471 -0.605
N -0.977 0.284 2.032
H -4.219 -1.002 -0.357
H -4.904 -2.348 0.244
H 1.401 1.068 2.191
N -2.058 -0.450 1.705
C -1.792 -1.422 0.808
C -2.860 -2.359 0.348

Structure: NCc1cc(Cc2ccccc2)n[nH]1